Computed conformers (gas phase, atoms numbered as in the SMILES, hydrogens last, ±0.4 kJ/mol):

C#C[C@H]1CC[C@@H](NC(=O)c2cc(C#CC(=O)OC)cnc2N)C1:

| conformer | shape | ΔE (kJ/mol) |
| --- | --- | --- |
| 1 | C5-C6-N7-C8 -70°; C6-N7-C8-O9 -9°; N7-C8-C10-C11 -19°; C14-C15-O17-C18 -179°; N20-C21-N22-H37 -169°; hydrogen bond N22-H···O9 1.94 Å | 0.0 |
| 2 | C5-C6-N7-C8 -115°; C6-N7-C8-O9 8°; N7-C8-C10-C11 17°; C14-C15-O17-C18 180°; N20-C21-N22-H37 7°; hydrogen bond N22-H···O9 1.93 Å | 3.4 |
| 3 | C5-C6-N7-C8 -86°; C6-N7-C8-O9 -2°; N7-C8-C10-C11 -24°; C14-C15-O17-C18 180°; N20-C21-N22-H37 -9°; hydrogen bond N22-H···O9 1.93 Å | 16.3 |
| 4 | C5-C6-N7-C8 -159°; C6-N7-C8-O9 1°; N7-C8-C10-C11 24°; C14-C15-O17-C18 -180°; N20-C21-N22-H37 166°; hydrogen bond N22-H···O9 1.93 Å | 16.6 |
| 5 | C5-C6-N7-C8 -108°; C6-N7-C8-O9 -1°; N7-C8-C10-C11 -24°; C14-C15-O17-C18 180°; N20-C21-N22-H37 -166°; hydrogen bond N22-H···O9 1.93 Å | 17.1 |

C#C[C@H]1CC[C@H](NC(=O)c2cncc3nncnc23)N1:

| conformer | shape | ΔE (kJ/mol) |
| --- | --- | --- |
| 1 | C5-C6-N7-C8 77°; C6-N7-C8-O9 -3°; N7-C8-C10-C11 178°; hydrogen bond N7-H···N18 2.01 Å | 0.0 |
| 2 | C5-C6-N7-C8 -176°; C6-N7-C8-O9 0°; N7-C8-C10-C11 -179°; hydrogen bond N7-H···N18 1.98 Å | 3.7 |
| 3 | C5-C6-N7-C8 83°; C6-N7-C8-O9 -2°; N7-C8-C10-C11 -178°; hydrogen bond N7-H···N18 2.00 Å | 5.7 |

C#C[C@H]1CC[C@@H](NC(=O)c2cncc3nncnc23)N1:

| conformer | shape | ΔE (kJ/mol) |
| --- | --- | --- |
| 1 | C5-C6-N7-C8 -77°; C6-N7-C8-O9 2°; N7-C8-C10-C11 -180°; hydrogen bond N7-H···N18 2.01 Å | 0.0 |
| 2 | C5-C6-N7-C8 -78°; C6-N7-C8-O9 2°; N7-C8-C10-C11 180°; hydrogen bond N7-H···N18 2.01 Å | 0.0 |
| 3 | C5-C6-N7-C8 -80°; C6-N7-C8-O9 1°; N7-C8-C10-C11 -179°; hydrogen bond N7-H···N18 1.98 Å | 0.7 |
| 4 | C5-C6-N7-C8 -72°; C6-N7-C8-O9 1°; N7-C8-C10-C11 -178°; hydrogen bond N7-H···N18 2.01 Å | 5.2 |
| 5 | C5-C6-N7-C8 57°; C6-N7-C8-O9 -1°; N7-C8-C10-C11 176°; hydrogen bond N7-H···N18 1.97 Å | 10.1 |

C#C[C@H]1CC[C@H](O)[C@H](CC)C1:

| conformer | shape | ΔE (kJ/mol) |
| --- | --- | --- |
| 1 | C5-C6-O7-H19 58°; C6-C8-C9-C10 58°; C2 on C3 axial; O7 on C6 axial; C9 on C8 equatorial | 0.0 |
| 2 | C5-C6-O7-H19 175°; C6-C8-C9-C10 167°; C2 on C3 axial; O7 on C6 axial; C9 on C8 equatorial | 0.5 |
| 3 | C5-C6-O7-H19 -60°; C6-C8-C9-C10 170°; C2 on C3 axial; O7 on C6 axial; C9 on C8 equatorial | 6.2 |
| 4 | C5-C6-O7-H19 55°; C6-C8-C9-C10 -79°; C2 on C3 axial; O7 on C6 axial; C9 on C8 equatorial | 8.3 |
| 5 | C5-C6-O7-H19 -63°; C6-C8-C9-C10 -75°; C2 on C3 axial; O7 on C6 axial; C9 on C8 equatorial | 13.0 |

C#C[C@H]1CC[C@H](O)[C@@H](CC)C1:

| conformer | shape | ΔE (kJ/mol) |
| --- | --- | --- |
| 1 | C5-C6-O7-H19 55°; C6-C8-C9-C10 -174°; C2 on C3 equatorial; O7 on C6 equatorial; C9 on C8 equatorial | 0.0 |
| 2 | C5-C6-O7-H19 -61°; C6-C8-C9-C10 60°; C2 on C3 equatorial; O7 on C6 equatorial; C9 on C8 equatorial | 3.1 |
| 3 | C5-C6-O7-H19 54°; C6-C8-C9-C10 -86°; C2 on C3 equatorial; O7 on C6 equatorial; C9 on C8 equatorial | 5.0 |
| 4 | C5-C6-O7-H19 65°; C6-C8-C9-C10 -166° | 21.9 |
| 5 | C5-C6-O7-H19 58°; C6-C8-C9-C10 -177° | 23.2 |

C#C[C@H]1CC[C@@H](O)[C@H](CC)C1:

| conformer | shape | ΔE (kJ/mol) |
| --- | --- | --- |
| 1 | C5-C6-O7-H19 -52°; C6-C8-C9-C10 174°; C2 on C3 axial; O7 on C6 equatorial; C9 on C8 equatorial | 0.0 |
| 2 | C5-C6-O7-H19 60°; C6-C8-C9-C10 -60°; C2 on C3 axial; O7 on C6 equatorial; C9 on C8 equatorial | 1.7 |
| 3 | C5-C6-O7-H19 -178°; C6-C8-C9-C10 -59°; C2 on C3 axial; O7 on C6 equatorial; C9 on C8 equatorial | 2.7 |
| 4 | C5-C6-O7-H19 60°; C6-C8-C9-C10 81°; C2 on C3 axial; O7 on C6 equatorial; C9 on C8 equatorial | 4.8 |
| 5 | C5-C6-O7-H19 -173°; C6-C8-C9-C10 94°; C2 on C3 axial; O7 on C6 equatorial; C9 on C8 equatorial | 7.3 |